Bond lengths and angles (computed, isolated molecules, atoms numbered as in the SMILES, hydrogens last):

**CN(C)[C@H]1C[C@H](CN)CC[C@H]1C(C)(C)C**

| bond | length (Å) |
| --- | --- |
| C1-N2 | 1.452 |
| N2-C3 | 1.452 |
| N2-C4 | 1.471 |
| C4-C5 | 1.544 |
| C5-C6 | 1.529 |
| C6-C7 | 1.521 |
| C7-N8 | 1.463 |
| C6-C9 | 1.522 |
| C9-C10 | 1.523 |
| C10-C11 | 1.532 |
| C11-C12 | 1.552 |
| C12-C13 | 1.529 |
| C12-C14 | 1.530 |
| C12-C15 | 1.533 |
| C11-C4 | 1.546 |

| angle | value (degrees) |
| --- | --- |
| C1-N2-C3 | 109.2 |
| C1-N2-C4 | 116.9 |
| C3-N2-C4 | 111.1 |
| N2-C4-C5 | 115.4 |
| N2-C4-C11 | 115.8 |
| C5-C4-C11 | 110.5 |
| C4-C5-C6 | 116.3 |
| C5-C6-C7 | 110.9 |
| C5-C6-C9 | 110.0 |
| C7-C6-C9 | 110.5 |
| C6-C7-N8 | 111.6 |
| C6-C9-C10 | 111.6 |
| C9-C10-C11 | 110.9 |
| C10-C11-C12 | 113.9 |

**CN(C)[C@H]1C[C@H](CN)CC[C@@H]1C(C)(C)C**

| bond | length (Å) |
| --- | --- |
| C1-N2 | 1.450 |
| N2-C3 | 1.451 |
| N2-C4 | 1.468 |
| C4-C5 | 1.535 |
| C5-C6 | 1.525 |
| C6-C7 | 1.526 |
| C7-N8 | 1.462 |
| C6-C9 | 1.524 |
| C9-C10 | 1.526 |
| C10-C11 | 1.539 |
| C11-C12 | 1.561 |
| C12-C13 | 1.529 |
| C12-C14 | 1.532 |
| C12-C15 | 1.533 |
| C11-C4 | 1.544 |

| angle | value (degrees) |
| --- | --- |
| C1-N2-C3 | 110.4 |
| C1-N2-C4 | 112.3 |
| C3-N2-C4 | 114.3 |
| N2-C4-C5 | 112.6 |
| N2-C4-C11 | 113.9 |
| C5-C4-C11 | 110.8 |
| C4-C5-C6 | 113.0 |
| C5-C6-C7 | 113.2 |
| C5-C6-C9 | 108.6 |
| C7-C6-C9 | 111.7 |
| C6-C7-N8 | 110.7 |
| C6-C9-C10 | 112.7 |
| C9-C10-C11 | 113.6 |
| C10-C11-C12 | 112.0 |